Enthalpies of isomers (calculated, gas phase, 298.15 K)

C10H13BN6O6S (±0.015 eV):

isomer	ΔH relative to the lowest isomer listed (eV)
O=S(=O)(c1nnnc2nnoc12)[C@]1(CO)[C@@H]2CC[C@@H]2CN1B(O)O	0.000
O=S(=O)(c1nnnc2nnoc12)[C@]1(CO)[C@H]2CC[C@@H]2CN1B(O)O	0.735

C7H18N2O2S (±0.02 eV):

isomer	ΔH relative to the lowest isomer listed (eV)
CC(C)(C)CNS(=O)(=O)CCN	0.000
CC(C)(C)CS(=O)(=O)NCCN	0.080

C4H8ClNO3 (±0.018 eV):

isomer	ΔH relative to the lowest isomer listed (eV)
N[C@H](Cl)C(=O)OCCO	0.000
NC[C@H](O)C(=O)OCCl	0.041

C6H15BN2O2S (±0.01 eV):

isomer	ΔH relative to the lowest isomer listed (eV)
CN(C)[C@H]1CCS[C@@H]1NB(O)O	0.000
CN(C)[C@H]1CCS[C@H]1NB(O)O	0.130